Calculated positions (Å), relaxed molecules. Atoms in the order of the SMILES, hydrogens last

CC(=O)Cc1cc(C(N)=O)no1

Angles: C1–C2–O3 123°, C1–C2–C4 118°, O3–C2–C4 120°, C2–C4–C5 114°, C4–C5–C6 134°, C4–C5–O12 116°, C6–C5–O12 110°, C5–C6–C7 103°, C6–C7–C8 127°, C6–C7–N11 112°, C8–C7–N11 121°, C7–C8–N9 115°, C7–C8–O10 121°, N9–C8–O10 125°, C7–N11–O12 106°, C5–O12–N11 109°

atom x y z
C1 1.926 -2.061 0.469
C2 1.780 -1.936 -1.022
O3 2.677 -2.189 -1.791
C4 0.419 -1.494 -1.565
C5 -0.237 -0.433 -0.761
C6 -0.225 0.921 -0.809
C7 -1.027 1.298 0.296
C8 -1.357 2.688 0.729
N9 -2.157 2.763 1.814
O10 -0.918 3.645 0.123
N11 -1.480 0.259 0.953
O12 -0.985 -0.846 0.287
H13 1.118 -2.667 0.880
H14 1.845 -1.076 0.929
H15 2.889 -2.500 0.704
H16 0.565 -1.161 -2.588
H17 -0.225 -2.376 -1.579
H18 0.266 1.571 -1.509
H19 -2.469 1.927 2.274
H20 -2.404 3.668 2.167

COP(OC)OCc1ccncc1

Angles: C1–O2–P3 117°, O2–P3–O4 96°, O2–P3–O6 103°, O4–P3–O6 98°, P3–O4–C5 117°, P3–O6–C7 121°, O6–C7–C8 111°, C7–C8–C9 121°, C7–C8–C13 121°, C9–C8–C13 118°, C8–C9–C10 119°, C9–C10–N11 124°, C10–N11–C12 117°, N11–C12–C13 124°, C8–C13–C12 119°

atom x y z
C1 0.768 -1.641 -1.240
O2 0.585 -0.241 -1.453
P3 1.789 0.755 -0.980
O4 1.181 2.094 -1.664
C5 1.247 2.168 -3.086
O6 1.409 1.091 0.549
C7 0.058 1.393 0.931
C8 -0.637 0.159 1.433
C9 -0.021 -0.687 2.351
C10 -0.699 -1.819 2.780
N11 -1.925 -2.156 2.367
C12 -2.508 -1.335 1.491
C13 -1.910 -0.180 0.998
H14 0.462 -1.913 -0.230
H15 1.810 -1.927 -1.392
H16 0.143 -2.161 -1.960
H17 0.489 1.528 -3.533
H18 2.232 1.867 -3.447
H19 1.066 3.202 -3.360
H20 -0.486 1.827 0.094
H21 0.132 2.137 1.722
H22 0.977 -0.475 2.710
H23 -0.237 -2.493 3.491
H24 -3.498 -1.621 1.160
H25 -2.426 0.431 0.269